Computed bond dissociation enthalpy by substituent (isolated molecules, 298.15 K, machine-learned potential, ±2 kJ/mol)

substituent: molecule | product | bond dissociation enthalpy (kJ/mol)
- silyl: O=P(O)(O)OCC(O)[SiH3] | [O]P(=O)(O)O + [CH2]C(O)[SiH3] | 398.4
- trimethylsilyl: C[Si](C)(C)C(O)COP(=O)(O)O | [CH2]C(O)[Si](C)(C)C + [O]P(=O)(O)O | 400.3
- fluoro: O=P(O)(O)OCC(O)F | [O]P(=O)(O)O + [CH2]C(O)F | 400.7
- trifluoromethoxy: O=P(O)(O)OCC(O)OC(F)(F)F | [O]P(=O)(O)O + [CH2]C(O)OC(F)(F)F | 403.9
- tert-butyl: CC(C)(C)C(O)COP(=O)(O)O | [CH2]C(O)C(C)(C)C + [O]P(=O)(O)O | 405.3
- benzyl: O=P(O)(O)OCC(O)Cc1ccccc1 | [O]P(=O)(O)O + [CH2]C(O)Cc1ccccc1 | 408.9
- 4-pyridyl: O=P(O)(O)OCC(O)c1ccncc1 | [O]P(=O)(O)O + [CH2]C(O)c1ccncc1 | 409.0
- 2-hydroxyethyl: O=P(O)(O)OCC(O)CCO | [O]P(=O)(O)O + [CH2]C(O)CCO | 409.8
- 4-methylphenyl: Cc1ccc(C(O)COP(=O)(O)O)cc1 | [CH2]C(O)c1ccc(C)cc1 + [O]P(=O)(O)O | 410.0
- isopropyl: CC(C)C(O)COP(=O)(O)O | [CH2]C(O)C(C)C + [O]P(=O)(O)O | 410.7
- hydroxy: O=P(O)(O)OCC(O)O | [O]P(=O)(O)O + [CH2]C(O)O | 411.3
- amino: NC(O)COP(=O)(O)O | [CH2]C(N)O + [O]P(=O)(O)O | 415.2